Vibrations of NC[C@@H]1C(=O)NC(=O)[C@@H]1C(=O)O, C6H8N2O4 (computed, gas phase, harmonic)

Harmonic vibrations (cm^-1): 47, 78, 98, 145, 155, 188, 230, 293, 320, 408, 422, 439, 531, 606, 632, 645, 683, 693, 741, 802, 812, 817, 844, 913, 930, 960, 1013, 1063, 1134, 1175, 1207, 1235, 1258, 1280, 1311, 1326, 1369, 1380, 1394, 1411, 1463, 1498, 1660, 1776, 1832, 1842, 3039, 3071, 3110, 3146, 3488, 3541, 3621, 3628
Zero-point energy: 96.8 kcal/mol
Entropy at 298.15 K (vibrations below 60 cm^-1 counted as 60): 430.4 J/(mol K)
Rotational constants (GHz): 1.422, 0.910, 0.668